Calculated acidities of C#CCBCC(C)=O (isolated molecules, 298.15 K, machine-learned potential, ±1.9 kJ/mol)

ion formed,atom,deprotonation enthalpy (kJ/mol)
C#CCB[CH-]C(C)=O,C,1404.5